# Conformers (calculated, gas phase, atoms numbered as in the SMILES, hydrogens last, ±0.1 kcal/mol)

## NC(=O)[C@@H]1C[C@@H]1/C=C/c1ccc(F)cc1

conformer  shape                                                                      relative energy (kcal/mol)
1          H16-N1-C2-O3 168°; N1-C2-C4-C5 -164°; C5-C6-C7-C8 150°; C7-C8-C9-C10 176°  0.00
2          H16-N1-C2-O3 167°; N1-C2-C4-C5 -163°; C5-C6-C7-C8 148°; C7-C8-C9-C10 167°  0.01
3          H16-N1-C2-O3 166°; N1-C2-C4-C5 -178°; C5-C6-C7-C8 2°; C7-C8-C9-C10 11°     2.69
4          H16-N1-C2-O3 5°; N1-C2-C4-C5 -25°; C5-C6-C7-C8 22°; C7-C8-C9-C10 -161°     4.53
5          H16-N1-C2-O3 169°; N1-C2-C4-C5 -12°; C5-C6-C7-C8 -117°; C7-C8-C9-C10 16°   5.05

## NC(=O)[C@@H]1C[C@@H]1/C=C\c1ccc(F)cc1

conformer  shape                                                                       relative energy (kcal/mol)
1          H16-N1-C2-O3 9°; N1-C2-C4-C5 -165°; C5-C6-C7-C8 137°; C7-C8-C9-C10 -42°     0.00
2          H16-N1-C2-O3 170°; N1-C2-C4-C5 -165°; C5-C6-C7-C8 134°; C7-C8-C9-C10 142°   0.01
3          H16-N1-C2-O3 157°; N1-C2-C4-C5 -163°; C5-C6-C7-C8 -130°; C7-C8-C9-C10 141°  0.70
4          H16-N1-C2-O3 8°; N1-C2-C4-C5 -11°; C5-C6-C7-C8 178°; C7-C8-C9-C10 44°       2.42

## NC(=O)[C@@H]1C[C@H]1/C=C/c1ccc(F)cc1

conformer  shape                                                                     relative energy (kcal/mol)
1          H16-N1-C2-O3 8°; N1-C2-C4-C5 -152°; C5-C6-C7-C8 -151°; C7-C8-C9-C10 -14°  0.00
2          H16-N1-C2-O3 1°; N1-C2-C4-C5 -148°; C5-C6-C7-C8 -18°; C7-C8-C9-C10 -10°   0.94
3          H16-N1-C2-O3 -5°; N1-C2-C4-C5 -147°; C5-C6-C7-C8 -19°; C7-C8-C9-C10 -2°   0.95
4          H16-N1-C2-O3 -6°; N1-C2-C4-C5 -147°; C5-C6-C7-C8 95°; C7-C8-C9-C10 -166°  1.49
5          H16-N1-C2-O3 -5°; N1-C2-C4-C5 29°; C5-C6-C7-C8 95°; C7-C8-C9-C10 -177°    4.49

## NC(=O)[C@@H]1C[C@H]1/C=C\c1ccc(F)cc1

conformer  shape                                                                        relative energy (kcal/mol)
1          H16-N1-C2-O3 -6°; N1-C2-C4-C5 -152°; C5-C6-C7-C8 -168°; C7-C8-C9-C10 147°    0.00
2          H16-N1-C2-O3 -171°; N1-C2-C4-C5 -148°; C5-C6-C7-C8 -168°; C7-C8-C9-C10 -34°  0.00
3          H16-N1-C2-O3 9°; N1-C2-C4-C5 -146°; C5-C6-C7-C8 119°; C7-C8-C9-C10 36°       0.06
4          H16-N1-C2-O3 9°; N1-C2-C4-C5 -149°; C5-C6-C7-C8 117°; C7-C8-C9-C10 -144°     0.10
5          H16-N1-C2-O3 -173°; N1-C2-C4-C5 -147°; C5-C6-C7-C8 -47°; C7-C8-C9-C10 148°   1.44

## O=C1[C@H](CF)CC[C@@H]1CO

conformer  shape                                                                                    relative energy (kcal/mol)
1          C2-C3-C4-F5 -65°; C7-C8-C9-O10 176°; C8-C9-O10-H21 57°; hydrogen bond O10-H···O1 2.12 Å  0.00
2          C2-C3-C4-F5 179°; C7-C8-C9-O10 -65°; C8-C9-O10-H21 -77°                                  1.00
3          C2-C3-C4-F5 -61°; C7-C8-C9-O10 -49°; C8-C9-O10-H21 -70°                                  1.09
4          C2-C3-C4-F5 176°; C7-C8-C9-O10 -54°; C8-C9-O10-H21 -171°                                 1.85
5          C2-C3-C4-F5 -65°; C7-C8-C9-O10 65°; C8-C9-O10-H21 180°                                   2.33

## CC(C)CC(=O)/C=C/CCl

conformer  shape                                                                       relative energy (kcal/mol)
1          C1-C2-C4-C5 -167°; C2-C4-C5-O6 9°; C4-C5-C7-C8 -178°; C7-C8-C9-Cl10 1°      0.00
2          C1-C2-C4-C5 -69°; C2-C4-C5-O6 -11°; C4-C5-C7-C8 2°; C7-C8-C9-Cl10 121°      0.09
3          C1-C2-C4-C5 -174°; C2-C4-C5-O6 -109°; C4-C5-C7-C8 -175°; C7-C8-C9-Cl10 -1°  0.39
4          C1-C2-C4-C5 -64°; C2-C4-C5-O6 100°; C4-C5-C7-C8 -5°; C7-C8-C9-Cl10 -119°    0.42
5          C1-C2-C4-C5 -167°; C2-C4-C5-O6 9°; C4-C5-C7-C8 -2°; C7-C8-C9-Cl10 -2°       0.79